**Proton affinities, calculated (gas phase, 298.15 K, machine-learned potential, ±0.5 kcal/mol)**

NC1CCCCC(Br)C1:

ion formed           atom  proton affinity (kcal/mol)
[NH3+]C1CCCCC(Br)C1  N     224.5

NC1CCCCCC1:

ion formed       atom  proton affinity (kcal/mol)
[NH3+]C1CCCCCC1  N     224.1